Computed positions (Å), a relaxed molecule. Atoms in the order of the SMILES, hydrogens last

CC(=O)NC[SiH2]Br

atom	x (Å)	y (Å)	z (Å)
C1	0.088	-2.548	-0.121
C2	0.740	-1.189	-0.148
O3	1.826	-1.002	-0.666
N4	0.035	-0.189	0.451
C5	0.522	1.176	0.472
Si6	-0.658	2.334	-0.396
Br7	-2.639	2.110	0.584
H8	-0.918	-2.534	0.292
H9	0.058	-2.935	-1.136
H10	0.710	-3.216	0.472
H11	-0.878	-0.387	0.821
H12	0.715	1.509	1.494
H13	1.478	1.172	-0.057
H14	-0.830	1.957	-1.806
H15	-0.246	3.739	-0.258